# Geometry and vibrations (calculated, isolated molecules, Å, at the energy minimum)

## CC(=O)c1cnncc1NC(=O)n1cnnc1, C9H8N6O2

25
C9H8N6O2
H 2.8487 0.0339 0.0559
H -2.1194 0.4170 2.1371
O -0.0676 0.6026 2.9114
N 4.1926 0.3881 1.6378
H -1.2966 -1.6563 -3.5896
C -0.3300 -0.4434 -2.1132
C 0.6174 0.4025 1.9421
C -1.3952 -0.2439 -1.0950
C 3.0224 0.2559 1.0951
H 2.2164 0.8836 4.1274
N -3.4967 0.1058 0.6643
N 3.9962 0.6705 2.9886
N 2.0276 0.4389 2.0326
H -3.0340 -0.5378 -2.4682
N -3.7636 -0.1610 -0.6163
C -1.1283 0.0325 0.2498
H 0.1757 -0.8187 -4.1288
C 2.7162 0.6950 3.1953
N 0.1834 0.1257 0.6769
O 0.8548 -0.3790 -1.8099
C -0.7263 -0.7295 -3.5331
H -1.3520 0.0698 -3.9281
H 0.8506 -0.0265 -0.0741
C -2.2457 0.1999 1.0902
C -2.7465 -0.3258 -1.4483

Harmonic vibrations (cm^-1): 28, 42, 59, 83, 95, 134, 164, 184, 218, 232, 249, 300, 338, 398, 411, 486, 522, 539, 613, 616, 623, 647, 671, 744, 760, 777, 794, 829, 872, 877, 892, 934, 944, 967, 980, 984, 1034, 1052, 1058, 1110, 1150, 1187, 1235, 1260, 1279, 1308, 1327, 1336, 1379, 1397, 1404, 1475, 1487, 1488, 1519, 1529, 1546, 1604, 1646, 1716, 1804, 3053, 3126, 3173, 3204, 3256, 3260, 3294, 3430
Zero-point energy: 4.906 eV
Entropy at 298.15 K (vibrations below 60 cm^-1 counted as 60): 503.8 J/(mol K)
Rotational constants (GHz): 0.916, 0.294, 0.223

## CC(=O)c1cnncc1S(N)(=O)=O, C6H7N3O3S

20
C6H7N3O3S
C -0.3325 0.9644 -0.1117
C 0.4420 -1.4585 0.0282
H -2.1176 -0.9356 1.1885
O -1.3999 2.2601 1.8433
H -3.1007 0.4565 1.0884
N 0.0917 2.2295 -2.1047
C -0.4145 2.1248 -0.8758
N 0.7191 1.1889 -2.6413
S -0.9780 0.9353 1.5443
H 2.4377 -1.9166 -0.5977
H 1.7753 -2.9816 0.6777
H 1.3704 -0.7320 -2.4514
C 1.8214 -1.9656 0.2995
C 0.8417 0.0627 -1.9418
H -0.8939 3.0091 -0.4815
C 0.3258 -0.1229 -0.6588
O 0.0044 0.2493 2.3137
H 2.2754 -1.3100 1.0446
N -2.3026 0.0077 1.5123
O -0.5653 -2.0655 0.3243

Harmonic vibrations (cm^-1): 54, 93, 104, 128, 144, 163, 207, 252, 275, 322, 343, 362, 426, 460, 484, 527, 569, 589, 607, 623, 659, 744, 788, 796, 904, 930, 972, 990, 1022, 1049, 1104, 1111, 1140, 1155, 1214, 1283, 1300, 1317, 1399, 1431, 1465, 1476, 1483, 1569, 1598, 1600, 1757, 3045, 3118, 3170, 3186, 3214, 3492, 3636
Zero-point energy: 3.834 eV
Entropy at 298.15 K (vibrations below 60 cm^-1 counted as 60): 453.9 J/(mol K)
Rotational constants (GHz): 0.950, 0.773, 0.499

## CC(=O)c1cnncn1, C5H5N3O

14
C5H5N3O
H -2.2669 -0.0557 -1.0663
C -1.1397 -0.4026 0.7094
C 1.1352 0.5524 1.2376
C 0.2120 0.1114 0.2847
O -1.4132 -0.4199 1.8894
C -2.0719 -0.8672 -0.3667
H 2.0259 0.6470 -2.3202
N 0.5109 0.1360 -1.0041
N 2.3328 1.0027 0.8886
C 1.7342 0.6051 -1.2808
H -1.6069 -1.6670 -0.9411
H 0.9002 0.5386 2.2910
H -2.9947 -1.2101 0.0886
N 2.6422 1.0294 -0.4100

Harmonic vibrations (cm^-1): 50, 131, 143, 199, 349, 351, 398, 486, 597, 609, 670, 803, 803, 940, 962, 992, 1000, 1047, 1066, 1131, 1138, 1260, 1318, 1340, 1406, 1464, 1470, 1474, 1565, 1598, 1765, 3058, 3130, 3176, 3211, 3224
Zero-point energy: 2.748 eV
Entropy at 298.15 K (vibrations below 60 cm^-1 counted as 60): 366.9 J/(mol K)
Rotational constants (GHz): 3.962, 1.279, 0.972

## CC(=O)c1cnnnc1OC(F)(F)F, C6H4F3N3O2

18
C6H4F3N3O2
H -0.4521 1.3497 -1.8703
C -0.1439 2.0607 -1.1055
H 0.9412 2.0022 -1.0352
O -1.3258 2.5503 0.8983
C -0.7615 1.7228 0.2182
N 0.0193 -1.9601 0.8366
F 1.1507 -2.4944 -1.6451
H -2.2805 0.6715 2.1516
F 2.5949 -0.9543 -2.0234
H -0.4439 3.0678 -1.3753
N -1.6656 -1.2921 2.2531
C 1.8355 -1.5102 -1.0968
C -1.5991 -0.0589 1.7397
O 1.0174 -0.5007 -0.6430
N -0.8617 -2.2235 1.7903
C -0.7256 0.3040 0.7302
C 0.0897 -0.7456 0.3223
F 2.6111 -1.9895 -0.1456

Harmonic vibrations (cm^-1): 29, 40, 70, 114, 132, 184, 205, 231, 305, 320, 366, 388, 435, 498, 548, 558, 604, 620, 637, 663, 732, 768, 801, 870, 973, 979, 988, 1011, 1052, 1070, 1153, 1204, 1242, 1281, 1286, 1301, 1338, 1408, 1417, 1468, 1483, 1571, 1610, 1757, 3057, 3132, 3172, 3217
Zero-point energy: 2.994 eV
Entropy at 298.15 K (vibrations below 60 cm^-1 counted as 60): 458.9 J/(mol K)
Rotational constants (GHz): 1.027, 0.561, 0.391